Molecules relaxed and distorted, computed positions (Å). Atoms in the order of the SMILES, hydrogens last

CS[C@H](C)CC=O

Relaxed:
atom x y z
C1 0.925 0.782 2.443
S2 1.474 0.758 0.729
C3 -0.028 0.137 -0.079
C4 -0.343 -1.302 0.297
C5 0.191 0.290 -1.577
C6 -1.057 0.128 -2.400
O7 -2.169 0.008 -1.948
H8 0.031 1.394 2.548
H9 0.738 -0.220 2.820
H10 1.729 1.229 3.024
H11 -0.854 0.786 0.218
H12 -0.477 -1.411 1.372
H13 0.473 -1.957 -0.011
H14 -1.264 -1.625 -0.187
H15 0.937 -0.425 -1.940
H16 0.591 1.283 -1.816
H17 -0.899 0.144 -3.493

521.0 kJ/mol higher:
atom x y z
C1 1.032 0.786 2.456
S2 1.442 0.684 0.813
C3 -0.081 0.180 -0.066
C4 -0.380 -1.410 0.391
C5 0.047 0.164 -1.655
C6 -1.184 0.180 -2.381
O7 -2.145 0.074 -2.024
H8 0.029 1.439 2.567
H9 0.593 -0.196 2.965
H10 1.717 1.278 2.993
H11 -0.946 0.799 0.277
H12 -0.392 -1.420 1.244
H13 0.413 -2.113 0.003
H14 -1.304 -1.583 -0.219
H15 0.909 -0.418 -1.895
H16 0.579 1.228 -1.823
H17 -0.841 0.110 -3.503

CC(=O)Cc1ncccc1[S@](C)=O

706.9 kJ/mol higher:
atom x y z
C1 2.010 -2.490 -0.509
C2 1.418 -1.780 0.606
O3 0.639 -2.245 1.521
C4 1.585 -0.142 0.554
C5 0.527 0.481 -0.458
N6 0.679 0.217 -1.780
C7 -0.162 0.702 -2.482
C8 -1.256 1.337 -2.211
C9 -1.435 1.781 -0.801
C10 -0.642 1.210 -0.161
S11 -0.885 1.601 1.883
C12 -1.868 0.053 2.206
O13 -1.758 2.663 1.814
H14 1.691 -3.584 -0.205
H15 1.819 -2.068 -1.293
H16 3.105 -2.370 -0.161
H17 1.450 0.224 1.630
H18 2.509 0.182 0.168
H19 0.127 0.572 -3.594
H20 -1.880 1.857 -3.158
H21 -2.282 2.407 -0.515
H22 -0.942 -0.729 2.164
H23 -1.924 0.157 3.134
H24 -2.655 -0.113 1.562

Relaxed:
atom x y z
C1 2.064 -2.493 -0.370
C2 1.349 -1.658 0.649
O3 0.630 -2.135 1.500
C4 1.547 -0.149 0.560
C5 0.536 0.447 -0.388
N6 0.763 0.227 -1.690
C7 -0.101 0.726 -2.575
C8 -1.216 1.477 -2.225
C9 -1.450 1.716 -0.880
C10 -0.573 1.174 0.051
S11 -0.881 1.576 1.779
C12 -1.747 0.061 2.200
O13 -1.901 2.651 1.768
H14 1.743 -3.528 -0.301
H15 1.881 -2.085 -1.364
H16 3.139 -2.427 -0.190
H17 1.440 0.270 1.558
H18 2.541 0.071 0.173
H19 0.123 0.527 -3.615
H20 -1.870 1.873 -2.987
H21 -2.274 2.322 -0.526
H22 -1.070 -0.787 2.103
H23 -2.070 0.179 3.231
H24 -2.606 -0.029 1.538